Isomers of C7H17NO3S (computed, isolated molecules, 298.15 K, machine-learned potential, ±0.02 eV)

isomer: enthalpy above the lowest of these (eV)
CC(C)(C)[C@](N)(O)CS(C)(=O)=O: 0.000
CC(C)(C)CNS(=O)(=O)CCO: 0.218
CC(C)(C)CS(=O)(=O)NCCO: 0.312
COCNS(=O)(=O)CC(C)(C)C: 0.623
C[C@H](CCN(C)C)OS(C)(=O)=O: 0.639
COCS(=O)(=O)NCC(C)(C)C: 0.780